Reaction enthalpies from bond strengths, calculated (isolated molecules, 298.15 K, bond dissociation enthalpies in kJ/mol, ±2 kJ/mol)

C=C(C)C(=O)CCC(=O)Cl + hydrogen chloride (Cl) → C=C(C)C(=O)CCl + acetyl chloride (CC(=O)Cl): ΔH 45.7 kJ/mol
  broken: C-C in C=C(C)C(=O)CCC(=O)Cl 340.9, Cl-H in hydrogen chloride (Cl) 431.1
  formed: C-Cl in C=C(C)C(=O)CCl 316.5, C-H in acetyl chloride (CC(=O)Cl) 409.8

CC(C)C1CCCC1C=O + hydrogen bromide (Br) → O=CC1CCCC1Br + propane (CCC): ΔH 20.3 kJ/mol
  broken: C-C in CC(C)C1CCCC1C=O 354.7, Br-H in hydrogen bromide (Br) 364.7
  formed: C-Br in O=CC1CCCC1Br 287.3, C-H in propane (CCC) 411.8

O=S(=O)(CSc1cn(C=Cn2cccn2)nn1)Nc1nccnn1 + chlorine (ClCl) → hydrogen chloride (Cl) + O=S(=O)(CSc1cn(C=Cn2ccc(Cl)n2)nn1)Nc1nccnn1: ΔH -107.2 kJ/mol
  broken: H-C in O=S(=O)(CSc1cn(C=Cn2cccn2)nn1)Nc1nccnn1 491.9, Cl-Cl in chlorine (ClCl) 242.0
  formed: H-Cl in hydrogen chloride (Cl) 431.1, C-Cl in O=S(=O)(CSc1cn(C=Cn2ccc(Cl)n2)nn1)Nc1nccnn1 410.0

Cc1cccnn1 + chloromethane (CCl) → methane (C) + Cc1nnccc1Cl: ΔH -21.2 kJ/mol
  broken: H-C in Cc1cccnn1 462.5, C-Cl in chloromethane (CCl) 349.7
  formed: H-C in methane (C) 438.0, C-Cl in Cc1nnccc1Cl 395.4